## Calculated effects of one substituent (isolated molecules, 298.15 K, ±0.5 kcal/mol)

### Bond dissociation enthalpy

| substituent | molecule | product | bond dissociation enthalpy (kcal/mol) |
| --- | --- | --- | --- |
| acetyl | CC(=O)CNC(=O)NCCl | CC(=O)[CH]NC(=O)NCCl + [H] | 81.1 |
| ethynyl | C#CCNC(=O)NCCl | C#C[CH]NC(=O)NCCl + [H] | 82.5 |
| phenyl | O=C(NCCl)NCc1ccccc1 | O=C(N[CH]c1ccccc1)NCCl + [H] | 83.0 |
| carboxy | O=C(O)CNC(=O)NCCl | O=C(O)[CH]NC(=O)NCCl + [H] | 83.7 |
| methoxycarbonyl | COC(=O)CNC(=O)NCCl | COC(=O)[CH]NC(=O)NCCl + [H] | 84.3 |
| carbamoyl | NC(=O)CNC(=O)NCCl | NC(=O)[CH]NC(=O)NCCl + [H] | 84.5 |
| cyano | N#CCNC(=O)NCCl | N#C[CH]NC(=O)NCCl + [H] | 85.5 |
| methylthio | CSCNC(=O)NCCl | CS[CH]NC(=O)NCCl + [H] | 92.5 |
| amino | NCNC(=O)NCCl | N[CH]NC(=O)NCCl + [H] | 92.9 |
| acetamido | CC(=O)NCNC(=O)NCCl | CC(=O)N[CH]NC(=O)NCCl + [H] | 93.3 |
| mercapto | O=C(NCS)NCCl | O=C(N[CH]S)NCCl + [H] | 93.5 |
| cyclopropyl | O=C(NCCl)NCC1CC1 | O=C(N[CH]C1CC1)NCCl + [H] | 93.7 |
| hydroxymethyl | O=C(NCCl)NCCO | O=C(N[CH]CO)NCCl + [H] | 94.5 |
| ethyl | CCCNC(=O)NCCl | CC[CH]NC(=O)NCCl + [H] | 94.7 |
| benzyl | O=C(NCCl)NCCc1ccccc1 | O=C(N[CH]Cc1ccccc1)NCCl + [H] | 95.1 |
| isopropyl | CC(C)CNC(=O)NCCl | CC(C)[CH]NC(=O)NCCl + [H] | 95.2 |
| tert-butyl | CC(C)(C)CNC(=O)NCCl | CC(C)(C)[CH]NC(=O)NCCl + [H] | 95.5 |
| hydroxy | O=C(NCO)NCCl | O=C(N[CH]O)NCCl + [H] | 95.6 |
| bromo | O=C(NCCl)NCBr | O=C(N[CH]Br)NCCl + [H] | 97.0 |
| fluoro | O=C(NCF)NCCl | O=C(N[CH]F)NCCl + [H] | 100.1 |

| substituent | molecule | product | bond dissociation enthalpy (kcal/mol) |
| --- | --- | --- | --- |
| tert-butyl | CC(C)(C)CC#CCC=O | CC(C)(C)CC#C[CH]C=O + [H] | 81.4 |
| isopropyl | CC(C)CC#CCC=O | CC(C)CC#C[CH]C=O + [H] | 81.6 |
| cyclopropyl | O=CCC#CCC1CC1 | O=C[CH]C#CCC1CC1 + [H] | 81.6 |
| methyl | CCC#CCC=O | CCC#C[CH]C=O + [H] | 81.7 |
| phenyl | O=CCC#CCc1ccccc1 | O=C[CH]C#CCc1ccccc1 + [H] | 81.8 |
| methylthio | CSCC#CCC=O | CSCC#C[CH]C=O + [H] | 81.9 |
| acetyl | CC(=O)CC#CCC=O | CC(=O)CC#C[CH]C=O + [H] | 82.3 |
| aminomethyl | NCCC#CCC=O | NCCC#C[CH]C=O + [H] | 82.4 |
| methoxycarbonyl | COC(=O)CC#CCC=O | COC(=O)CC#C[CH]C=O + [H] | 82.5 |
| benzyl | O=CCC#CCCc1ccccc1 | O=C[CH]C#CCCc1ccccc1 + [H] | 82.6 |
| hydroxymethyl | O=CCC#CCCO | O=C[CH]C#CCCO + [H] | 82.7 |
| formyl | O=CCC#CCC=O | O=C[CH]C#CCC=O + [H] | 82.8 |
| fluoro | O=CCC#CCF | O=C[CH]C#CCF + [H] | 82.9 |
| acetoxy | CC(=O)OCC#CCC=O | CC(=O)OCC#C[CH]C=O + [H] | 83.1 |
| trifluoromethyl | O=CCC#CCC(F)(F)F | O=C[CH]C#CCC(F)(F)F + [H] | 83.1 |
| acetamido | CC(=O)NCC#CCC=O | CC(=O)NCC#C[CH]C=O + [H] | 83.3 |
| cyano | N#CCC#CCC=O | N#CCC#C[CH]C=O + [H] | 83.4 |
| nitro | O=CCC#CC[N+](=O)[O-] | O=C[CH]C#CC[N+](=O)[O-] + [H] | 83.7 |
| methylsulfonyl | CS(=O)(=O)CC#CCC=O | CS(=O)(=O)CC#C[CH]C=O + [H] | 83.9 |
| carboxy | O=CCC#CCC(=O)O | O=C[CH]C#CCC(=O)O + [H] | 83.9 |

### Proton affinity

| substituent | molecule | product | proton affinity (kcal/mol) |
| --- | --- | --- | --- |
| nitro | C#CCOC[N+](=O)[O-] | C#CC[OH+]C[N+](=O)[O-] | 177.6 |
| fluoro | C#CCOCF | C#CC[OH+]CF | 178.3 |
| trifluoromethyl | C#CCOCC(F)(F)F | C#CC[OH+]CC(F)(F)F | 178.5 |
| chloro | C#CCOCCl | C#CC[OH+]CCl | 179.2 |
| bromo | C#CCOCBr | C#CC[OH+]CBr | 179.2 |
| ethynyl | C#CCOCC#C | C#CC[OH+]CC#C | 188.0 |
| hydroxy | C#CCOCO | C#CC[OH+]CO | 188.7 |
| H | C#CCOC | C#CC[OH+]C | 188.8 |
| methoxy | C#CCOCOC | C#CC[OH+]COC | 192.1 |
| formyl | C#CCOCC=O | C#CC[OH+]CC=O | 192.7 |
| carboxy | C#CCOCC(=O)O | C#CC[OH+]CC(=O)O | 192.8 |
| acetoxy | C#CCOCOC(C)=O | C#CC[OH+]COC(C)=O | 194.3 |
| isopropyl | C#CCOCC(C)C | C#CC[OH+]CC(C)C | 195.7 |
| tert-butyl | C#CCOCC(C)(C)C | C#CC[OH+]CC(C)(C)C | 196.3 |
| phenyl | C#CCOCc1ccccc1 | C#CC[OH+]Cc1ccccc1 | 197.3 |
| cyclopropyl | C#CCOCC1CC1 | C#CC[OH+]CC1CC1 | 197.6 |
| hydroxymethyl | C#CCOCCO | C#CC[OH+]CCO | 197.9 |
| methoxycarbonyl | C#CCOCC(=O)OC | C#CC[OH+]CC(=O)OC | 198.7 |
| acetyl | C#CCOCC(C)=O | C#CC[OH+]CC(C)=O | 199.2 |
| benzyl | C#CCOCCc1ccccc1 | C#CC[OH+]CCc1ccccc1 | 201.3 |